## Bond strengths, computed (isolated molecules, 298.15 K, ±0.5 kcal/mol)

### COC1CCC1C

bond: radicals formed, bond dissociation enthalpy (kcal/mol)
- C-O: [CH3] + CC1CCC1[O], 81.4
- C-O: C[O] + CC1[CH]CC1, 89.7
- C-C: COC1[CH]CC1 + [CH3], 92.2
- C-H: [CH2]OC1CCC1C + [H], 96.1
- C-H: CO[C]1CCC1C + [H], 96.1
- C-H: COC1[CH]CC1C + [H], 101.8
- C-H: COC1C[CH]C1C + [H], 100.9
- C-H: COC1CC[C]1C + [H], 99.2
- C-H: [CH2]C1CCC1OC + [H], 100.0

### c1ncc2ccoc2n1

- C-H: [c]1ncc2ccoc2n1 + [H], 109.8
- C-H: [c]1ncnc2occc12 + [H], 107.1
- C-H: [c]1coc2ncncc12 + [H], 120.1
- C-H: [c]1cc2cncnc2o1 + [H], 120.0